Computed bond lengths and angles of C/C(=C/C(N)=O)C(=O)O (isolated molecules, atoms numbered as in the SMILES, hydrogens last)

| bond | length (Å) |
| --- | --- |
| C1-C2 | 1.499 |
| C2=C3 | 1.347 |
| C3-C4 | 1.480 |
| C4-N5 | 1.350 |
| C4=O6 | 1.229 |
| C2-C7 | 1.520 |
| C7=O8 | 1.207 |
| C7-O9 | 1.318 |
| C1-H10 | 1.088 |
| C1-H11 | 1.088 |
| C1-H12 | 1.087 |
| C3-H13 | 1.084 |
| N5-H14 | 1.001 |
| N5-H15 | 1.004 |
| O9-H16 | 0.992 |

| angle | value (degrees) |
| --- | --- |
| C1-C2-C3 | 118.6 |
| C1-C2-C7 | 112.0 |
| C3-C2-C7 | 129.5 |
| C2-C3-C4 | 130.9 |
| C3-C4-N5 | 113.9 |
| C3-C4-O6 | 125.8 |
| N5-C4-O6 | 120.3 |
| C2-C7-O8 | 118.0 |
| C2-C7-O9 | 120.4 |
| O8-C7-O9 | 121.7 |